# Calculated bonds broken and formed (isolated molecules, 298.15 K, bond dissociation enthalpies in kcal/mol, machine-learned potential, ±0.7 kcal/mol)

CC(=O)Nc1cccc(C(=O)OCCN)c1 + ClCl → NCCl + CC(=O)Nc1cccc(C(=O)OCCl)c1: ΔH -23.2 kcal/mol
  broken: C-C in CC(=O)Nc1cccc(C(=O)OCCN)c1 82.7, Cl-Cl in ClCl 57.8
  formed: C-Cl in NCCl 81.9, C-Cl in CC(=O)Nc1cccc(C(=O)OCCl)c1 81.8